Reaction thermochemistry, computed (isolated molecules, 298.15 K, from a machine-learned potential, ±0.02 eV)

| reaction | type | ΔH (eV) | ΔG (eV) | log10 K |
| --- | --- | --- | --- | --- |
| C=CCSC=CS + Cl → SC=CSCCCCl | addition of hydrogen chloride to the C=C bond | -0.603 | -0.123 | 2.1 |
| C=CCSC=CS + Br → SC=CSCCCBr | addition of hydrogen bromide to the C=C bond | -0.698 | -0.209 | 3.5 |
| C=CCSC=CS + ClCl → C=CC(Cl)SC=CS + Cl | chlorination of a saturated carbon | -1.187 | -1.138 | 19.2 |
| C=CCSC=CS + [H][H] → CCCSC=CS | hydrogenation of the C=C bond | -1.326 | -0.923 | 15.6 |